## Computed reaction energies (isolated molecules, 298.15 K, from a machine-learned potential, ±3 kJ/mol)

reaction: type | reaction enthalpy (kJ/mol)
CC(C)CC(C)CC(N)=O + ClCl = CC(CC(N)=O)CC(C)(C)Cl + Cl: chlorination of a saturated carbon | -135.3
CC(C)CC(C)CC(N)=O + C = CCC(C)C + CCCC(N)=O: exchange of groups with methane | 17.9
CC(C)CC(C)CC(N)=O + C = CCC + CCC(C)CC(N)=O: exchange of groups with methane | 18.1
CC(C)CC(C)CC(N)=O + O = CC(C)CC(C)CC(=O)O + N: hydrolysis of the C(=O)-N bond | 2.5
CSSCc1ccc(N)cc1 + [H][H] = CS + Nc1ccc(CS)cc1: cleavage of the disulfide with hydrogen | -9.4
CSSCc1ccc(N)cc1 + ClCl = CSSCc1ccc(N)c(Cl)c1 + Cl: chlorination of the aromatic ring | -127.9
CSSCc1ccc(N)cc1 + C = CSSC + Cc1ccc(N)cc1: exchange of groups with methane | 25.4
CSSCc1ccc(N)cc1 + O[N+](=O)[O-] = CSSCc1ccc(N)c([N+](=O)[O-])c1 + O: nitration of the aromatic ring with nitric acid | -134.6
C1CC2CCSCC2C1 + OO = O=S1CCC2CCCC2C1 + O: oxidation of the sulfur atom with hydrogen peroxide | -219.7
C1CC2CCSCC2C1 + ClCl = ClC12CCCC1CCSC2 + Cl: chlorination of a saturated carbon | -138.1
C1CC2CCSCC2C1 + ClCl = ClC1CSCC2CCCC12 + Cl: chlorination of a saturated carbon | -135.2
C#CCCc1cc(C(=O)Nc2nnon2)c(Br)cc1SC + ClCl = C#CCCc1c(SC)cc(Br)c(C(=O)Nc2nnon2)c1Cl + Cl: chlorination of the aromatic ring | -114.7
C#CCCc1cc(C(=O)Nc2nnon2)c(Br)cc1SC + [H][H] = C=CCCc1cc(C(=O)Nc2nnon2)c(Br)cc1SC: hydrogenation of the C#C bond to C=C | -165.8
C#CCCc1cc(C(=O)Nc2nnon2)c(Br)cc1SC + ClCl = C#CCCc1cc(C(=O)Nc2nnon2)c(Br)c(Cl)c1SC + Cl: chlorination of the aromatic ring | -95.7
C#CCCc1cc(C(=O)Nc2nnon2)c(Br)cc1SC + O[N+](=O)[O-] = C#CCCc1c(SC)cc(Br)c(C(=O)Nc2nnon2)c1[N+](=O)[O-] + O: nitration of the aromatic ring with nitric acid | -96.8
NCN1CCC(C=O)CC1 + [H][H] = NCN1CCC(CO)CC1: hydrogenation of the C=O bond | -71.8
NCN1CCC(C=O)CC1 + CO = COC(O)C1CCN(CN)CC1: addition of methanol to the carbonyl group | -51.6
NCN1CCC(C=O)CC1 + O = NCN1CCC(C(O)O)CC1: hydration of the carbonyl group | -28.5
NCN1CCC(C=O)CC1 + CN = CN=CC1CCN(CN)CC1 + O: imine formation with methylamine | -20.2
CN(C)c1cncc(C(=O)Nc2cncnc2)c1 + C = Cc1cncc(N(C)C)c1 + O=CNc1cncnc1: exchange of groups with methane | 38.6
CN(C)c1cncc(C(=O)Nc2cncnc2)c1 + O[N+](=O)[O-] = CN(C)c1cncc(C(=O)Nc2cncnc2[N+](=O)[O-])c1 + O: nitration of the aromatic ring with nitric acid | -115.8
CN(C)c1cncc(C(=O)Nc2cncnc2)c1 + ClCl = CN(CCl)c1cncc(C(=O)Nc2cncnc2)c1 + Cl: chlorination of a saturated carbon | -134.3
CN(C)c1cncc(C(=O)Nc2cncnc2)c1 + O = CN(C)c1cncc(C(=O)O)c1 + Nc1cncnc1: hydrolysis of the C(=O)-N bond | 4.6